# Effects of one substituent (calculated, isolated molecules, 298.15 K, ±1.9 kJ/mol)

## Bond dissociation enthalpy

| substituent | molecule | product | bond dissociation enthalpy (kJ/mol) |
| --- | --- | --- | --- |
| cyclopropyl | c1ccc(C2CC2)nc1 | [c]1ccnc(C2CC2)c1 + [H] | 461 |
| aminomethyl | NCc1ccccn1 | NCc1c[c]ccn1 + [H] | 467 |
| tert-butyl | CC(C)(C)c1ccccn1 | CC(C)(C)c1c[c]ccn1 + [H] | 467 |
| dimethylamino | CN(C)c1ccccn1 | CN(C)c1c[c]ccn1 + [H] | 467 |
| isopropyl | CC(C)c1ccccn1 | CC(C)c1c[c]ccn1 + [H] | 467 |
| benzyl | c1ccc(Cc2ccccn2)cc1 | [c]1ccnc(Cc2ccccc2)c1 + [H] | 468 |
| H | c1ccncc1 | [c]1ccncc1 + [H] | 468 |
| vinyl | C=Cc1ccccn1 | C=Cc1c[c]ccn1 + [H] | 468 |
| mercapto | Sc1ccccn1 | Sc1c[c]ccn1 + [H] | 469 |
| hydroxymethyl | OCc1ccccn1 | OCc1c[c]ccn1 + [H] | 470 |
| carbamoyl | NC(=O)c1ccccn1 | NC(=O)c1c[c]ccn1 + [H] | 470 |
| ethynyl | C#Cc1ccccn1 | C#Cc1c[c]ccn1 + [H] | 470 |
| acetamido | CC(=O)Nc1ccccn1 | CC(=O)Nc1c[c]ccn1 + [H] | 470 |
| bromo | Brc1ccccn1 | Brc1c[c]ccn1 + [H] | 470 |
| hydroxy | Oc1ccccn1 | Oc1c[c]ccn1 + [H] | 471 |
| chloro | Clc1ccccn1 | Clc1c[c]ccn1 + [H] | 471 |
| methylsulfonyl | CS(=O)(=O)c1ccccn1 | CS(=O)(=O)c1c[c]ccn1 + [H] | 471 |
| carboxy | O=C(O)c1ccccn1 | O=C(O)c1c[c]ccn1 + [H] | 472 |
| cyano | N#Cc1ccccn1 | N#Cc1c[c]ccn1 + [H] | 472 |
| nitro | O=[N+]([O-])c1ccccn1 | O=[N+]([O-])c1c[c]ccn1 + [H] | 474 |

## Deprotonation enthalpy

| substituent | molecule | product | deprotonation enthalpy (kJ/mol) |
| --- | --- | --- | --- |
| nitro | O=[N+]([O-])CC(O)CS | O=[N+]([O-])[CH-]C(O)CS | 1427 |
| formyl | O=CCC(O)CS | O=C[CH-]C(O)CS | 1454 |
| acetyl | CC(=O)CC(O)CS | CC(=O)[CH-]C(O)CS | 1467 |
| methylsulfonyl | CS(=O)(=O)CC(O)CS | CS(=O)(=O)[CH-]C(O)CS | 1487 |
| carboxy | O=C(O)CC(O)CS | O=C(O)[CH-]C(O)CS | 1489 |
| cyano | N#CCC(O)CS | N#C[CH-]C(O)CS | 1502 |
| carbamoyl | NC(=O)CC(O)CS | NC(=O)[CH-]C(O)CS | 1507 |
| methoxycarbonyl | COC(=O)CC(O)CS | COC(=O)[CH-]C(O)CS | 1508 |

| substituent | molecule | product | deprotonation enthalpy (kJ/mol) |
| --- | --- | --- | --- |
| nitro | O=C(NCCc1ccccc1)NC[N+](=O)[O-] | O=C(N[CH-][N+](=O)[O-])NCCc1ccccc1 | 1436 |
| formyl | O=CCNC(=O)NCCc1ccccc1 | O=C[CH-]NC(=O)NCCc1ccccc1 | 1437 |
| acetyl | CC(=O)CNC(=O)NCCc1ccccc1 | CC(=O)[CH-]NC(=O)NCCc1ccccc1 | 1454 |
| cyano | N#CCNC(=O)NCCc1ccccc1 | N#C[CH-]NC(=O)NCCc1ccccc1 | 1473 |
| methoxycarbonyl | COC(=O)CNC(=O)NCCc1ccccc1 | COC(=O)[CH-]NC(=O)NCCc1ccccc1 | 1474 |
| carboxy | O=C(O)CNC(=O)NCCc1ccccc1 | O=C(O)[CH-]NC(=O)NCCc1ccccc1 | 1499 |
| carbamoyl | NC(=O)CNC(=O)NCCc1ccccc1 | NC(=O)[CH-]NC(=O)NCCc1ccccc1 | 1502 |
| methylsulfonyl | CS(=O)(=O)CNC(=O)NCCc1ccccc1 | CS(=O)(=O)[CH-]NC(=O)NCCc1ccccc1 | 1521 |